Calculated positions (Å) and forces (eV/Å, ±0.009), one bond to hydrogen stretched or pressed. Atoms in the order of the SMILES, hydrogens last

molecule,bond,relaxed length (Å),length (Å),"force on H, away from its neighbour (eV/Å)",energy above the relaxed shape (eV)
S[C@H]1CC[C@@H]1c1ccccc1,C9–H21,1.08,0.94,6.72,0.38

# S[C@H]1CC[C@@H]1c1ccccc1

atom x y z Fx Fy Fz
S1 2.56 -0.02 -2.04 -0.01 0.00 -0.01
C2 1.60 0.86 -0.79 -0.01 0.01 0.00
C3 1.38 2.38 -0.87 0.01 0.01 -0.03
C4 0.00 2.15 -0.23 -0.01 -0.01 0.01
C5 0.07 0.67 -0.71 0.00 0.00 -0.03
C6 -0.49 -0.44 0.13 -0.01 -0.03 0.02
C7 -1.29 -1.43 -0.45 -0.02 0.00 -0.05
C8 -1.79 -2.47 0.31 0.08 0.12 0.00
C9 -1.50 -2.55 1.67 2.36 4.91 -3.61
C10 -0.70 -1.57 2.26 -0.01 0.05 -0.13
C11 -0.20 -0.53 1.49 0.03 0.01 0.06
H12 1.88 0.46 -3.09 0.01 0.00 0.00
H13 2.06 0.59 0.16 0.01 -0.01 0.00
H14 2.10 3.02 -0.36 -0.01 0.00 0.00
H15 1.29 2.70 -1.91 0.01 0.00 0.02
H16 0.05 2.21 0.86 0.00 0.01 -0.01
H17 -0.84 2.74 -0.59 0.00 0.00 0.00
H18 -0.33 0.61 -1.72 0.00 0.00 0.01
H19 -1.51 -1.37 -1.51 0.01 0.00 0.01
H20 -2.41 -3.23 -0.15 -0.01 -0.02 0.00
H21 -1.84 -3.26 2.19 -2.42 -5.05 3.71
H22 -0.47 -1.62 3.31 0.00 0.00 0.01
H23 0.42 0.23 1.96 0.00 0.00 -0.01